Calculated positions (Å), relaxed molecules. Atoms in no particular order

{"atoms": ["F", "H", "C", "H", "H", "H", "O", "C", "F", "H", "H", "C", "C", "C", "C", "H", "O", "O", "F", "C"],
 "positions": [[1.795, -4.765, 0.931], [0.464, 1.155, 0.845], [0.947, -0.848, -0.791], [1.409, -1.29, -1.661], [-1.039, 0.328, 0.444], [-1.986, 4.0, 0.292], [1.705, -2.664, 0.456], [-0.254, 0.975, 0.041], [0.372, -3.553, 2.003], [-1.248, 3.702, -1.884], [0.57, -1.118, 1.318], [-0.848, 2.27, -0.409], [0.986, -1.467, 0.389], [0.978, -3.735, 0.827], [-0.786, 2.752, -1.654], [-0.285, 2.218, -2.445], [0.384, 0.348, -1.055], [-1.643, 2.679, 1.78], [0.027, -4.035, -0.057], [-1.546, 3.046, 0.629]]}

SMILES: C=C(C=O)CO/C=C/OC(F)(F)F


{"atoms": ["C", "C", "H", "C", "C", "H", "H", "H", "H", "H", "C", "C", "H", "H", "C", "H", "C", "C", "H", "H", "C", "O", "H", "C", "C", "H", "O", "C", "O", "H"],
 "positions": [[-2.241, -0.546, -2.564], [-1.498, -0.598, -1.27], [4.882, -0.147, 0.951], [-1.891, 0.677, -3.371], [-2.098, -0.744, -0.091], [4.526, 1.128, 2.109], [-0.307, 1.613, 0.64], [0.788, -2.375, 1.73], [-2.004, -1.409, -3.193], [2.066, 2.255, 0.607], [0.45, 0.881, 0.888], [2.791, 0.308, 1.148], [-3.178, -0.82, -0.042], [4.436, 1.464, 0.386], [1.791, 1.239, 0.861], [-2.369, 1.565, -4.941], [4.239, 0.709, 1.145], [0.071, -0.425, 1.201], [-1.583, 0.075, 3.256], [3.165, -1.734, 1.682], [-1.389, -0.806, 1.233], [-3.132, 0.631, 2.103], [-1.453, -1.831, 1.623], [1.064, -1.356, 1.489], [-2.098, 0.039, 2.28], [-0.422, -0.489, -1.325], [-2.661, 0.771, -4.476], [2.408, -0.993, 1.46], [-1.035, 1.477, -3.108], [-3.32, -0.562, -2.411]]}

SMILES: Cc1ccc([C@@H](C=O)/C=C/CC(=O)O)cc1